**Heats of reaction, calculated (isolated molecules, 298.15 K, ±3 kJ/mol)**

reaction,ΔH (kJ/mol),Gibbs energy of reaction (kJ/mol)
CC1C=CNC=C1 + ClCl = CC1(Cl)C=CNC=C1 + Cl,-154,-151
CC1C=CNC=C1 + O = CC1C=CNC(O)C1,-42,7
CC1C=CNC=C1 + Cl = CC1C=CNCC1Cl,-43,3
CC1C=CNC=C1 + Cl = CC1C=CNC(Cl)C1,-59,-12
CCC1C=CNC=C1 + Cl = CCC1C=CNCC1Cl,-39,7
CCC1C=CNC=C1 + Br = CCC1C=CNCC1Br,-48,-2
CCC1C=CNC=C1 + Cl = CCC1C=CNC(Cl)C1,-57,-10
CCC1C=CNC=C1 + O = CCC1C=CNC(O)C1,-39,9
COC(=O)C1C=CNC=C1 + ClCl = O=C(OCCl)C1C=CNC=C1 + Cl,-120,-117
COC(=O)C1C=CNC=C1 + O = COC(=O)C1C=CNCC1O,-31,21
COC(=O)C1C=CNC=C1 + Cl = COC(=O)C1C=CNCC1Cl,-42,6
COC(=O)C1C=CNC=C1 + O = CO + O=C(O)C1C=CNC=C1,20,15
COC1C=CNC=C1 + ClCl = ClCOC1C=CNC=C1 + Cl,-135,-133
COC1C=CNC=C1 + Cl = COC1C=CNC(Cl)C1,-41,4
COC1C=CNC=C1 + Cl = COC1C=CNCC1Cl,-25,20
COC1C=CNC=C1 + Br = COC1C=CNC(Br)C1,-51,-6
COCC1C=CNC=C1 + Br = COCC1C=CNC(Br)C1,-68,-21
COCC1C=CNC=C1 + O = COCC1C=CNCC1O,-31,20
COCC1C=CNC=C1 + ClCl = ClCOCC1C=CNC=C1 + Cl,-137,-134
COCC1C=CNC=C1 + ClCl = COCC1(Cl)C=CNC=C1 + Cl,-149,-147
COc1ccc(C2C=CNC=C2)cc1 + O = COc1ccc(C2C=CNC(O)C2)cc1,-40,8
COc1ccc(C2C=CNC=C2)cc1 + ClCl = ClCOc1ccc(C2C=CNC=C2)cc1 + Cl,-127,-124
COc1ccc(C2C=CNC=C2)cc1 + Br = COc1ccc(C2C=CNCC2Br)cc1,-49,-2
COc1ccc(C2C=CNC=C2)cc1 + Cl = COc1ccc(C2C=CNC(Cl)C2)cc1,-57,-11